## Bonds broken and formed (calculated, isolated molecules, 298.15 K, bond dissociation enthalpies in kcal/mol, machine-learned potential, ±0.6 kcal/mol)

CC(=O)Nc1csc(NC(C)=O)n1 + chloromethane, CCl -> N-methylacetamide, CNC(C)=O + CC(=O)Nc1nc(Cl)cs1
Broken: N-C in CC(=O)Nc1csc(NC(C)=O)n1 115.0, C-Cl in chloromethane, CCl 83.6
Formed: N-C in N-methylacetamide, CNC(C)=O 94.3, C-Cl in CC(=O)Nc1nc(Cl)cs1 97.3
ΔH = 198.6 - 191.6 = 7.0 kcal/mol